## Electron affinities of radicals, calculated (gas phase, 298.15 K, from a machine-learned potential, ±0.03 eV)

radical: anion; electron affinity (eV)
- [O]CC1CCCC2CN(C(=O)Nc3nc(B(O)O)c[nH]3)CCC12: O=C(Nc1nc(B(O)O)c[nH]1)N1CCC2C(C[O-])CCCC2C1; 2.503
- O=C(Nc1nccnc1[N]C1CCc2[nH]cnc21)c1ncsn1: O=C(Nc1nccnc1[N-]C1CCc2[nH]cnc21)c1ncsn1; 2.586
- O=C([N]c1cocn1)NC1CCCC2SCSC12: O=C([N-]c1cocn1)NC1CCCC2SCSC12; 2.644
- O=C(Nc1nccnc1NC1CCC2=C1N=C[N]2)c1ncsn1: O=C(Nc1nccnc1NC1CCc2[n-]cnc21)c1ncsn1; 2.690
- O=C([N]c1ncc[nH]1)Nc1cccc2ccccc12: O=C([N-]c1ncc[nH]1)Nc1cccc2ccccc12; 2.806
- O=C(NC1=NC(B(O)O)=C[N]1)N1CCC2C(CO)CCCC2C1: O=C(Nc1nc(B(O)O)c[n-]1)N1CCC2C(CO)CCCC2C1; 2.832
- [O]B(O)c1c[nH]c(NC(=O)N2CCC3C(CO)CCCC3C2)n1: O=C(Nc1nc(B([O-])O)c[nH]1)N1CCC2C(CO)CCCC2C1; 2.869
- O=C([N]c1nc(B(O)O)c[nH]1)N1CCC2C(CO)CCCC2C1: O=C([N-]c1nc(B(O)O)c[nH]1)N1CCC2C(CO)CCCC2C1; 2.880
- O=C([N]c1nccnc1NC1CCc2[nH]cnc21)c1ncsn1: O=C([N-]c1nccnc1NC1CCc2[nH]cnc21)c1ncsn1; 2.968
- O=C([N]c1csc(COC2CCCC2)c1)Nc1nccs1: O=C([N-]c1csc(COC2CCCC2)c1)Nc1nccs1; 2.976
- O=C(NC1=NC=C[N]1)Nc1cccc2ccccc12: O=C(Nc1ncc[n-]1)Nc1cccc2ccccc12; 2.984
- O=C([N]c1nccs1)Nc1csc(COC2CCCC2)c1: O=C([N-]c1nccs1)Nc1csc(COC2CCCC2)c1; 3.001
- O=C(Nc1n[nH]c(C[S])n1)c1ncccc1B(O)O: O=C(Nc1n[nH]c(C[S-])n1)c1ncccc1B(O)O; 3.003
- O=C([N]c1cccc2ccccc12)Nc1ncc[nH]1: O=C([N-]c1cccc2ccccc12)Nc1ncc[nH]1; 3.026
- O=C([N]C1CCCC2SCSC12)Nc1cocn1: O=C([N-]C1CCCC2SCSC12)Nc1cocn1; 3.141
- [O]B(O)c1cccnc1C(=O)Nc1n[nH]c(CS)n1: O=C(Nc1n[nH]c(CS)n1)c1ncccc1B([O-])O; 3.204
- O=C([N]c1cocn1)c1ccncc1: O=C([N-]c1cocn1)c1ccncc1; 3.250
- O=C(NC1=N[N]C(CS)=N1)c1ncccc1B(O)O: O=C(Nc1n[n-]c(CS)n1)c1ncccc1B(O)O; 3.444
- O=C([N]C1CC(CB(O)O)SCS1)Nc1ncc2nonc2n1: O=C([N-]C1CC(CB(O)O)SCS1)Nc1ncc2nonc2n1; 3.636
- [O]B(O)CC1CC(NC(=O)Nc2ncc3nonc3n2)SCS1: O=C(Nc1ncc2nonc2n1)NC1CC(CB([O-])O)SCS1; 3.675
- O=C([N]c1ncc2nonc2n1)NC1CC(CB(O)O)SCS1: O=C([N-]c1ncc2nonc2n1)NC1CC(CB(O)O)SCS1; 4.098